Conformers (computed, gas phase, atoms numbered as in the SMILES, hydrogens last, ±0.4 kJ/mol)

C1CC[C@]23CNCN[C@H]2CCC[C@@]3(S[C@@H]2CN2)C1

| conformer | shape | energy above the lowest (kJ/mol) |
| --- | --- | --- |
| 1 | C12-C13-S14-C15 43°; C13-S14-C15-C16 144°; C5 on C4 axial; C9 on C4 equatorial; C12 on C13 equatorial; S14 on C13 axial; C3 on C4 axial; C13 on C4 equatorial; C10 on C9 axial; C3 on C4 equatorial; C5 on C4 axial; N8 on C9 equatorial; S14 on C13 axial; C18 on C13 equatorial | 0.0 |
| 2 | C12-C13-S14-C15 43°; C13-S14-C15-C16 150° | 18.5 |
| 3 | C12-C13-S14-C15 -94°; C13-S14-C15-C16 152°; C5 on C4 axial; C9 on C4 equatorial; C12 on C13 equatorial; S14 on C13 axial; C3 on C4 axial; C13 on C4 equatorial; C10 on C9 axial; C3 on C4 equatorial; C5 on C4 axial; N8 on C9 equatorial; S14 on C13 axial; C18 on C13 equatorial | 19.9 |
| 4 | C12-C13-S14-C15 -29°; C13-S14-C15-C16 147°; C5 on C4 axial; C9 on C4 equatorial; C12 on C13 equatorial; S14 on C13 axial; C3 on C4 axial; C13 on C4 equatorial; C10 on C9 axial; C3 on C4 equatorial; C5 on C4 axial; N8 on C9 equatorial; S14 on C13 axial; C18 on C13 equatorial | 23.6 |
| 5 | C12-C13-S14-C15 146°; C13-S14-C15-C16 -88°; C5 on C4 axial; C9 on C4 equatorial; C12 on C13 equatorial; S14 on C13 axial; C3 on C4 axial; C13 on C4 equatorial; C10 on C9 axial; C3 on C4 equatorial; C5 on C4 axial; N8 on C9 equatorial; S14 on C13 axial; C18 on C13 equatorial | 25.0 |

C1CC[C@]23CNCN[C@@H]2CCC[C@]3(S[C@@H]2CN2)C1

| conformer | shape | energy above the lowest (kJ/mol) |
| --- | --- | --- |
| 1 | C12-C13-S14-C15 -54°; C13-S14-C15-C16 157°; C5 on C4 axial; C9 on C4 equatorial; C12 on C13 axial; S14 on C13 equatorial; C3 on C4 axial; C13 on C4 equatorial; C10 on C9 equatorial; C3 on C4 axial; C5 on C4 equatorial; N8 on C9 equatorial; S14 on C13 axial; C18 on C13 equatorial | 0.0 |
| 2 | C12-C13-S14-C15 -44°; C13-S14-C15-C16 -85°; C5 on C4 axial; C9 on C4 equatorial; C12 on C13 axial; S14 on C13 equatorial; C3 on C4 axial; C13 on C4 equatorial; C10 on C9 equatorial; C3 on C4 axial; C5 on C4 equatorial; N8 on C9 equatorial; S14 on C13 axial; C18 on C13 equatorial | 7.7 |
| 3 | C12-C13-S14-C15 -136°; C13-S14-C15-C16 -95°; C5 on C4 axial; C9 on C4 equatorial; C12 on C13 axial; S14 on C13 equatorial; C3 on C4 axial; C13 on C4 equatorial; C10 on C9 equatorial; C3 on C4 axial; C5 on C4 equatorial; N8 on C9 equatorial; S14 on C13 axial; C18 on C13 equatorial | 13.6 |
| 4 | C12-C13-S14-C15 -65°; C13-S14-C15-C16 153° | 34.0 |

C[C@H]([C@H]1CCCCCN1)[C@H]1C[C@H](C(F)F)CCO1

| conformer | shape | energy above the lowest (kJ/mol) |
| --- | --- | --- |
| 1 | C1-C2-C3-C4 177°; C1-C2-C10-C11 -60°; C11-C12-C13-F14 -61°; C2 on C10 equatorial; C13 on C12 axial; hydrogen bond N9-H···O18 2.13 Å | 0.0 |
| 2 | C1-C2-C3-C4 74°; C1-C2-C10-C11 77°; C11-C12-C13-F14 61°; C2 on C10 equatorial; C13 on C12 axial; hydrogen bond N9-H···O18 2.12 Å | 2.7 |
| 3 | C1-C2-C3-C4 74°; C1-C2-C10-C11 77°; C11-C12-C13-F14 -61°; C2 on C10 equatorial; C13 on C12 axial; hydrogen bond N9-H···O18 2.09 Å | 5.6 |
| 4 | C1-C2-C3-C4 46°; C1-C2-C10-C11 -72°; C11-C12-C13-F14 -61°; C2 on C10 equatorial; C13 on C12 axial | 8.4 |
| 5 | C1-C2-C3-C4 60°; C1-C2-C10-C11 -158°; C11-C12-C13-F14 59°; C2 on C10 axial; C13 on C12 equatorial | 14.8 |

C[C@H]([C@@H]1CCCCCN1)[C@@H]1C[C@H](C(F)F)CCO1

| conformer | shape | energy above the lowest (kJ/mol) |
| --- | --- | --- |
| 1 | C1-C2-C3-C4 74°; C1-C2-C10-C11 -55°; C11-C12-C13-F14 177°; C2 on C10 equatorial; C13 on C12 equatorial | 0.0 |
| 2 | C1-C2-C3-C4 58°; C1-C2-C10-C11 177°; C11-C12-C13-F14 -64°; C2 on C10 equatorial; C13 on C12 equatorial; hydrogen bond N9-H···O18 2.07 Å | 2.6 |
| 3 | C1-C2-C3-C4 56°; C1-C2-C10-C11 -72°; C11-C12-C13-F14 59°; C2 on C10 equatorial; C13 on C12 equatorial | 3.2 |
| 4 | C1-C2-C3-C4 73°; C1-C2-C10-C11 49°; C11-C12-C13-F14 -58°; C2 on C10 equatorial; C13 on C12 equatorial | 9.1 |
| 5 | C1-C2-C3-C4 -170°; C1-C2-C10-C11 -37°; C11-C12-C13-F14 -65°; C2 on C10 equatorial; C13 on C12 equatorial | 11.2 |

O=C(Cc1ccc(Cl)cc1)NCC1CCC1

| conformer | shape | energy above the lowest (kJ/mol) |
| --- | --- | --- |
| 1 | O1-C2-C3-C4 124°; C2-C3-C4-C5 -70°; O1-C2-N11-C12 -11°; C2-N11-C12-C13 -95°; N11-C12-C13-C14 -50° | 0.0 |
| 2 | O1-C2-C3-C4 97°; C2-C3-C4-C5 -71°; O1-C2-N11-C12 -12°; C2-N11-C12-C13 -93°; N11-C12-C13-C14 -52° | 0.4 |
| 3 | O1-C2-C3-C4 172°; C2-C3-C4-C5 99°; O1-C2-N11-C12 -7°; C2-N11-C12-C13 -78°; N11-C12-C13-C14 -171° | 0.9 |
| 4 | O1-C2-C3-C4 103°; C2-C3-C4-C5 -61°; O1-C2-N11-C12 -16°; C2-N11-C12-C13 -74°; N11-C12-C13-C14 -168° | 1.6 |
| 5 | O1-C2-C3-C4 -89°; C2-C3-C4-C5 -112°; O1-C2-N11-C12 14°; C2-N11-C12-C13 95°; N11-C12-C13-C14 -168° | 2.1 |

C#CCC(=C=O)CB(O)O

| conformer | shape | energy above the lowest (kJ/mol) |
| --- | --- | --- |
| 1 | C2-C3-C4-C5 -5°; C3-C4-C7-B8 -71°; C4-C7-B8-O9 157°; C7-B8-O9-H16 178°; C7-B8-O10-H17 0° | 0.0 |
| 2 | C2-C3-C4-C5 -113°; C3-C4-C7-B8 -92°; C4-C7-B8-O9 -158°; C7-B8-O9-H16 -178°; C7-B8-O10-H17 5° | 0.2 |
| 3 | C2-C3-C4-C5 114°; C3-C4-C7-B8 -73°; C4-C7-B8-O9 -22°; C7-B8-O9-H16 0°; C7-B8-O10-H17 178° | 1.4 |
| 4 | C2-C3-C4-C5 -119°; C3-C4-C7-B8 -76°; C4-C7-B8-O9 -49°; C7-B8-O9-H16 -180°; C7-B8-O10-H17 177° | 19.2 |